Calculated enthalpies of homolysis (isolated molecules, 298.15 K, machine-learned potential, ±0.02 eV)

COc1ncnc(F)n1

{"bond": "C-F", "radicals_formed": "COc1n[c]ncn1 + fluorine atom, [F]", "enthalpy_of_homolysis_ev": 5.618}
{"bond": "C-O", "radicals_formed": "methoxy radical, C[O] + Fc1n[c]ncn1", "enthalpy_of_homolysis_ev": 4.815}
{"bond": "C-H", "radicals_formed": "COc1n[c]nc(F)n1 + hydrogen atom, [H]", "enthalpy_of_homolysis_ev": 4.743}
{"bond": "C-H", "radicals_formed": "[CH2]Oc1ncnc(F)n1 + hydrogen atom, [H]", "enthalpy_of_homolysis_ev": 4.332}
{"bond": "C-O", "radicals_formed": "methyl radical, [CH3] + [O]c1ncnc(F)n1", "enthalpy_of_homolysis_ev": 3.959}

[SiH3]CN=C=S

{"bond": "Si-H", "radicals_formed": "[SiH2]CN=C=S + hydrogen atom, [H]", "enthalpy_of_homolysis_ev": 4.029}
{"bond": "C-H", "radicals_formed": "[SiH3][CH]N=C=S + hydrogen atom, [H]", "enthalpy_of_homolysis_ev": 3.763}
{"bond": "C-Si", "radicals_formed": "[SiH3] + [CH2]N=C=S", "enthalpy_of_homolysis_ev": 3.229}
{"bond": "C-N", "radicals_formed": "[CH2][SiH3] + [N]=C=S", "enthalpy_of_homolysis_ev": 2.984}

O=Cc1ccc(Br)s1

{"bond": "C-H", "radicals_formed": "O=Cc1c[c]c(Br)s1 + hydrogen atom, [H]", "enthalpy_of_homolysis_ev": 5.081}
{"bond": "C-H", "radicals_formed": "O=Cc1[c]cc(Br)s1 + hydrogen atom, [H]", "enthalpy_of_homolysis_ev": 5.025}
{"bond": "C-C", "radicals_formed": "formyl radical, [CH]=O + Brc1cc[c]s1", "enthalpy_of_homolysis_ev": 4.524}
{"bond": "C-H", "radicals_formed": "O=[C]c1ccc(Br)s1 + hydrogen atom, [H]", "enthalpy_of_homolysis_ev": 3.917}
{"bond": "C-Br", "radicals_formed": "O=Cc1cc[c]s1 + bromine atom, [Br]", "enthalpy_of_homolysis_ev": 3.606}